# Reaction thermochemistry, computed (gas phase, 298.15 K, machine-learned potential, ±2 kJ/mol)

reaction: type | ΔH (kJ/mol)
C#CCC(O)CSC ⇌ C#CC=CCSC + O: loss of water | 38.7
C#CCC(O)CSC ⇌ C#CCC=CSC + O: loss of water | 53.8
C#CCC(O)CSC + ClCl ⇌ C#CCC(O)CSCCl + Cl: chlorination of a saturated carbon | -112.5
C#CCC(O)CSC + C ⇌ C#CCCO + CCSC: exchange of groups with methane | 34.5
C=CNC(C=C)COC + ClCl ⇌ C=CNC(Cl)(C=C)COC + Cl: chlorination of a saturated carbon | -135.2
C=CNC(C=C)COC + BrBr ⇌ C=CC(COC)NC(Br)CBr: addition of bromine to the C=C bond | -100.0
C=CNC(C=C)COC + [H][H] ⇌ C=CNC(CC)COC: hydrogenation of the C=C bond | -126.7
C=CNC(C=C)COC + Br ⇌ C=CNC(COC)C(C)Br: addition of hydrogen bromide to the C=C bond | -85.1